# Calculated bonds broken and formed (gas phase, 298.15 K, bond dissociation enthalpies in kJ/mol, ±2 kJ/mol)

CC(=O)C1CCC(C(F)F)CC1 + ClCl → CC(=O)C1CCC(C(F)(F)Cl)CC1 + Cl
Broken: C-H in CC(=O)C1CCC(C(F)F)CC1 423.0, Cl-Cl in ClCl 242.0
Formed: C-Cl in CC(=O)C1CCC(C(F)(F)Cl)CC1 363.6, H-Cl in Cl 431.1
ΔH = 665.0 - 794.7 = -129.7 kJ/mol